# Enthalpies of isomers (calculated, gas phase, 298.15 K, ±0.3 kcal/mol)

## C11H17F2N3O4S

| isomer | relative enthalpy (kcal/mol) |
| --- | --- |
| CC(=O)[C@@]12NCS[C@@]1(N)C[C@](C(=O)O)(C(F)F)C[C@@H]2NO | 4.8 |
| CC(=O)[C@@]12NCS[C@@]1(N)C[C@@](C(=O)O)(C(F)F)C[C@@H]2NO | 3.5 |
| CC(=O)[C@@]12NCS[C@]1(N)C[C@@](C(=O)O)(C(F)F)C[C@@H]2NO | 1.2 |
| CC(=O)[C@@]12NCS[C@@]1(N)C[C@@](C(=O)O)(C(F)F)C[C@H]2NO | 0.0 |

## C2H3FO4S

| isomer | relative enthalpy (kcal/mol) |
| --- | --- |
| O=S(=O)(O)O/C=C/F | 1.0 |
| O=S(=O)(O)O/C=C\F | 0.0 |

## C11H16F2N6O2SSi

| isomer | relative enthalpy (kcal/mol) |
| --- | --- |
| CCC[Si@@](C)(c1nnno1)[C@H](/C=N\c1ncc(NO)s1)C(F)F | 1.1 |
| CCC[Si@@](C)(c1nnno1)[C@H](/C=N/c1ncc(NO)s1)C(F)F | 0.3 |
| CCC[Si@@](C)(c1nnno1)[C@@H](/C=N\c1ncc(NO)s1)C(F)F | 0.3 |
| CCC[Si@@](C)(c1nnno1)[C@@H](/C=N/c1ncc(NO)s1)C(F)F | 0.0 |

## C10H12ClN

| isomer | relative enthalpy (kcal/mol) |
| --- | --- |
| N[C@@H]1CC[C@@H]1c1ccc(Cl)cc1 | 1.2 |
| N[C@@H]1CC[C@H]1c1ccc(Cl)cc1 | 0.0 |